Distorted molecules, calculated positions (Å) and forces (eV/Å, ±0.009). Atoms in the order of the SMILES, hydrogens last

O=N[C@H](Cc1ccc(Cl)cc1)c1ccc(Cl)cc1

Energy above the relaxed shape: 2.82 eV

O1: at (2.03, 1.79, 3.06); force (0.09, 3.36, 3.35)
N2: at (2.19, 0.91, 2.35); force (-0.75, -2.60, -3.51)
C3: at (0.92, 0.81, 1.34); force (-1.21, -0.92, 6.19)
C4: at (0.27, -0.53, 1.90); force (-0.57, 1.62, -3.00)
C5: at (-1.00, -0.80, 1.16); force (2.11, -2.20, -3.40)
C6: at (-2.17, -0.28, 1.59); force (1.19, 0.87, 1.85)
C7: at (-3.31, -0.41, 0.91); force (-3.77, -2.00, -4.26)
C8: at (-3.36, -1.15, -0.32); force (2.74, 0.06, 0.42)
Cl9: at (-4.81, -1.48, -1.24); force (0.43, 0.37, 0.62)
C10: at (-2.12, -1.67, -0.85); force (0.52, -0.46, 0.80)
C11: at (-0.87, -1.57, -0.14); force (-10.86, 5.42, 5.12)
C12: at (1.34, 0.81, 0.04); force (2.43, -1.59, -3.59)
C13: at (2.42, -0.02, -0.39); force (-0.33, 1.29, 0.04)
C14: at (2.81, 0.07, -1.75); force (2.78, -4.74, 2.11)
C15: at (2.12, 0.64, -2.73); force (-3.44, 3.76, 0.33)
Cl16: at (2.59, 0.58, -4.34); force (0.24, -0.16, -0.92)
C17: at (1.03, 1.51, -2.31); force (0.42, -0.60, 1.58)
C18: at (0.68, 1.55, -0.89); force (0.64, 0.25, -4.32)
H19: at (0.26, 1.65, 1.68); force (0.56, -0.48, -0.54)
H20: at (0.04, -0.44, 2.91); force (-0.05, 0.26, 2.36)
H21: at (0.93, -1.31, 1.69); force (1.31, -1.25, 0.10)
H22: at (-2.17, 0.27, 2.52); force (-0.01, 0.08, 0.11)
H23: at (-4.30, -0.08, 1.13); force (-0.19, 0.68, 1.07)
H24: at (-2.17, -2.26, -1.75); force (0.01, 0.20, -0.03)
H25: at (-0.04, -1.88, -0.40); force (7.35, -3.00, -2.66)
H26: at (3.01, -0.59, 0.36); force (-0.52, 0.47, -0.96)
H27: at (3.61, -0.69, -2.06); force (-0.83, 1.44, 0.43)
H28: at (0.49, 2.18, -3.00); force (0.39, -0.69, 0.25)
H29: at (-0.13, 2.17, -0.65); force (-0.69, 0.56, 0.47)

CCCC[C@H](Br)NC(C)=O

Energy above the relaxed shape: 0.26 eV

C1: at (2.59, 0.62, -1.72); force (0.80, -1.48, 0.37)
C2: at (1.26, 1.03, -1.14); force (-0.49, 0.47, -0.84)
C3: at (1.24, 1.03, 0.37); force (-0.49, 0.64, 0.27)
C4: at (-0.08, 1.57, 0.93); force (0.14, -1.02, 0.06)
C5: at (-1.31, 0.77, 0.48); force (0.37, 0.32, 0.45)
Br6: at (-2.91, 1.67, 1.24); force (-0.10, 0.01, 0.05)
N7: at (-1.27, -0.59, 0.88); force (-0.07, 0.47, -0.64)
C8: at (-1.73, -1.56, 0.04); force (0.06, -1.28, 0.55)
C9: at (-1.71, -2.97, 0.68); force (1.15, 1.37, -2.60)
O10: at (-2.06, -1.38, -1.11); force (0.07, 0.19, 0.42)
H11: at (2.87, -0.44, -1.37); force (-0.41, 1.48, -0.49)
H12: at (3.38, 1.28, -1.33); force (0.09, -0.04, -0.22)
H13: at (2.60, 0.62, -2.81); force (0.05, 0.09, 0.33)
H14: at (0.98, 2.04, -1.52); force (0.29, -0.45, 0.30)
H15: at (0.50, 0.37, -1.57); force (-0.08, -0.04, 0.31)
H16: at (2.07, 1.64, 0.77); force (-0.30, -0.20, -0.21)
H17: at (1.39, 0.02, 0.73); force (0.12, -0.36, 0.11)
H18: at (-0.23, 2.60, 0.69); force (-0.09, 0.79, -0.55)
H19: at (-0.06, 1.57, 2.01); force (0.02, -0.22, 0.42)
H20: at (-1.50, 0.79, -0.58); force (0.11, 0.02, -0.16)
H21: at (-1.04, -0.82, 1.83); force (-0.06, 0.02, 0.09)
H22: at (-0.88, -3.48, 0.20); force (-0.01, -0.03, 0.34)
H23: at (-1.62, -2.96, 1.72); force (0.21, -0.03, 1.91)
H24: at (-2.58, -3.46, 0.36); force (-1.38, -0.75, -0.27)

C=C(/C=C\c1ccco1)C(N)=O

Energy above the relaxed shape: 0.55 eV

C1: at (-1.37, -0.03, -2.61); force (-1.28, -1.06, -2.24)
C2: at (-1.09, 0.48, -1.44); force (0.51, 0.20, 2.27)
C3: at (0.04, 1.39, -1.23); force (1.18, 0.15, 0.83)
C4: at (1.08, 1.20, -0.36); force (-1.22, 0.35, -0.77)
C5: at (1.29, 0.06, 0.51); force (0.09, 0.37, -0.77)
C6: at (0.84, -1.22, 0.54); force (-1.07, -0.22, -0.59)
C7: at (1.53, -1.84, 1.64); force (-2.43, -3.16, -1.29)
C8: at (2.29, -0.91, 2.12); force (4.58, 0.24, 4.87)
O9: at (2.24, 0.24, 1.49); force (-0.80, 1.45, -1.29)
C10: at (-1.94, 0.05, -0.25); force (-0.68, -1.38, -1.88)
N11: at (-1.99, 0.90, 0.76); force (0.82, 1.66, 2.69)
O12: at (-2.63, -0.97, -0.32); force (0.49, 0.49, 0.26)
H13: at (-0.81, 0.25, -3.51); force (-0.20, -0.18, 0.36)
H14: at (-2.24, -0.71, -2.71); force (0.86, 0.55, 0.06)
H15: at (0.02, 2.29, -1.85); force (0.28, -0.04, 0.11)
H16: at (1.83, 1.98, -0.28); force (0.01, -0.02, -0.02)
H17: at (0.06, -1.67, -0.10); force (0.85, 0.45, 0.57)
H18: at (1.36, -2.89, 1.94); force (0.41, 1.02, -0.02)
H19: at (3.06, -0.92, 2.99); force (-1.63, -0.11, -1.74)
H20: at (-1.24, 1.61, 0.89); force (-1.12, -1.10, -0.36)
H21: at (-2.42, 0.55, 1.63); force (0.36, 0.34, -1.06)

CC(=O)/C=C/[C@H](O)[N+](=O)[O-]

Energy above the relaxed shape: 4.20 eV

C1: at (-2.47, -0.97, -0.45); force (0.02, -0.02, -0.02)
C2: at (-1.92, 0.36, -0.90); force (-0.14, -0.02, -0.03)
O3: at (-2.53, 1.09, -1.65); force (0.07, -0.01, 0.04)
C4: at (-0.58, 0.79, -0.41); force (0.12, 0.10, -0.01)
C5: at (0.18, 0.06, 0.40); force (-0.35, -0.17, 0.00)
C6: at (1.53, 0.53, 0.88); force (-0.98, 2.27, -0.97)
O7: at (1.98, 1.70, 0.34); force (-0.49, 2.73, -0.34)
N8: at (2.51, -0.31, 0.33); force (-9.62, -10.21, 18.89)
O9: at (2.45, -1.59, 1.26); force (-0.63, 4.12, -1.97)
O10: at (3.20, -0.46, -0.44); force (11.65, 1.08, -15.44)
H11: at (-1.81, -1.78, -0.76); force (-0.01, 0.01, 0.02)
H12: at (-2.56, -1.00, 0.63); force (0.01, 0.00, 0.01)
H13: at (-3.45, -1.11, -0.90); force (0.00, 0.01, 0.00)
H14: at (-0.26, 1.76, -0.75); force (0.00, 0.02, -0.03)
H15: at (-0.13, -0.91, 0.77); force (0.12, 0.02, 0.04)
H16: at (1.56, 0.60, 1.97); force (0.41, -0.44, -0.18)
H17: at (2.31, 1.51, -0.54); force (-0.20, 0.51, 0.01)

COc1ccc([C@H](O)C(=O)CC(N)=O)cc1

Energy above the relaxed shape: 8.14 eV

C1: at (-0.52, 4.45, -1.90); force (-6.04, -16.36, 1.38)
O2: at (-0.18, 4.07, -0.58); force (0.08, -1.88, -1.46)
C3: at (-0.45, 2.70, -0.37); force (-0.08, 1.96, 2.86)
C4: at (-0.01, 2.39, 0.95); force (-1.79, -5.58, -1.71)
C5: at (-0.19, 0.96, 1.43); force (-1.94, 6.97, -5.61)
C6: at (-0.91, 0.07, 0.79); force (-0.61, 8.62, -8.35)
C7: at (-1.04, -1.19, 1.09); force (-3.29, -10.87, 4.06)
O8: at (-1.55, -1.37, 2.51); force (-3.44, 3.18, -3.76)
C9: at (0.20, -2.05, 1.18); force (-2.77, 4.85, -14.78)
O10: at (0.70, -2.50, 2.03); force (5.56, -5.72, 12.54)
C11: at (0.99, -2.24, -0.30); force (-3.15, 7.01, 2.06)
C12: at (1.58, -3.43, -0.67); force (3.22, -3.74, -1.76)
N13: at (2.26, -4.15, 0.36); force (-3.94, 5.87, -0.14)
O14: at (1.60, -3.71, -1.90); force (0.16, -0.47, 2.80)
C15: at (-1.31, 0.56, -0.63); force (-3.13, -3.24, -0.51)
C16: at (-1.29, 1.81, -1.20); force (5.57, -0.41, 9.31)
H17: at (-1.66, 4.34, -1.91); force (1.03, 0.37, -0.44)
H18: at (-0.21, 3.70, -2.72); force (0.35, 1.38, 1.18)
H19: at (-0.34, 5.28, -1.99); force (3.94, 15.27, -2.14)
H20: at (0.52, 2.98, 1.62); force (0.75, 1.43, 0.31)
H21: at (0.30, 0.69, 2.18); force (3.93, -1.93, 7.06)
H22: at (-1.75, -1.82, 0.39); force (1.17, 1.36, 1.22)
H23: at (-0.95, -1.84, 2.97); force (3.12, -2.43, 2.17)
H24: at (1.67, -1.29, -0.30); force (-0.40, -1.90, 0.36)
H25: at (0.31, -1.85, -1.07); force (-0.12, -0.68, -0.06)
H26: at (2.68, -4.90, 0.04); force (2.74, -4.38, -1.15)
H27: at (2.34, -3.71, 1.29); force (-0.02, -0.89, -1.06)
H28: at (-1.94, -0.13, -1.37); force (1.42, 0.70, 2.16)
H29: at (-1.55, 2.08, -2.06); force (-2.33, 1.52, -6.53)

FC(F)(F)Oc1ccc(-c2ccco2)s1

Energy above the relaxed shape: 1.18 eV

F1: at (2.22, -2.84, -2.64); force (-0.77, 1.33, -1.52)
C2: at (1.42, -2.00, -3.48); force (0.26, -4.33, 2.08)
F3: at (1.92, -1.87, -4.62); force (2.02, 0.51, -2.43)
F4: at (0.33, -2.76, -3.67); force (-0.52, 0.76, 0.78)
O5: at (1.29, -0.83, -2.92); force (-0.78, 1.07, 0.65)
C6: at (0.73, -0.80, -1.67); force (-0.72, 1.46, 1.42)
C7: at (0.28, -1.74, -0.79); force (0.05, 3.66, 0.37)
C8: at (-0.24, -1.09, 0.43); force (1.54, -1.58, -3.73)
C9: at (-0.15, 0.23, 0.35); force (-0.48, 1.71, 1.53)
C10: at (-0.55, 1.13, 1.41); force (0.00, -0.93, -1.41)
C11: at (-0.54, 2.45, 1.44); force (-1.42, 2.63, 3.69)
C12: at (-1.13, 2.85, 2.78); force (0.46, -3.06, -0.93)
C13: at (-1.42, 1.62, 3.35); force (-0.88, 1.46, 0.63)
O14: at (-1.13, 0.60, 2.50); force (0.08, -0.24, 1.02)
S15: at (0.52, 0.89, -1.09); force (0.21, -1.82, -0.51)
H16: at (0.33, -2.74, -0.95); force (0.06, -2.59, -0.34)
H17: at (-0.60, -1.69, 1.18); force (-0.84, -0.73, 1.87)
H18: at (-0.25, 3.22, 0.80); force (0.74, 0.52, -1.46)
H19: at (-1.31, 3.81, 3.24); force (0.13, 0.08, -0.23)
H20: at (-1.93, 1.37, 4.32); force (0.86, 0.11, -1.46)

C=C(C)CC(=O)C[C@H]1CO1

Energy above the relaxed shape: 0.43 eV

C1: at (-1.06, -1.68, 1.36); force (2.09, 1.85, -0.17)
C2: at (0.07, -0.91, 1.54); force (-1.06, -2.93, 1.33)
C3: at (1.29, -1.47, 2.27); force (-0.14, 1.08, -1.86)
C4: at (0.14, 0.50, 1.17); force (-1.86, 1.64, 0.98)
C5: at (1.04, 0.67, 0.03); force (2.61, 1.11, -1.51)
O6: at (2.18, 1.12, 0.14); force (-1.00, -0.42, 0.12)
C7: at (0.53, 0.31, -1.35); force (0.43, -0.82, -0.54)
C8: at (-0.32, 1.39, -1.91); force (1.23, 2.28, -0.47)
C9: at (-1.50, 1.14, -2.75); force (0.36, 1.98, 0.19)
O10: at (-1.60, 1.54, -1.36); force (-0.88, -0.12, 0.00)
H11: at (-1.91, -1.24, 0.87); force (-0.33, -0.07, -0.04)
H12: at (-1.06, -2.70, 1.65); force (-0.14, -0.52, 0.19)
H13: at (2.19, -1.36, 1.64); force (-0.26, 0.07, 0.25)
H14: at (1.17, -2.50, 2.46); force (-0.23, -1.21, 0.39)
H15: at (1.47, -0.93, 3.18); force (0.05, 0.31, 0.58)
H16: at (-0.87, 0.86, 0.87); force (0.74, -0.24, 0.21)
H17: at (0.49, 1.12, 2.03); force (-0.08, -0.42, -0.67)
H18: at (1.38, 0.13, -2.06); force (-0.58, 0.09, 0.87)
H19: at (-0.08, -0.60, -1.26); force (0.02, -0.11, -0.13)
H20: at (0.22, 2.39, -2.04); force (-0.76, -1.54, 0.08)
H21: at (-1.77, 0.16, -2.95); force (-0.51, -1.68, -0.24)
H22: at (-1.84, 1.90, -3.47); force (0.28, -0.33, 0.45)

O=[N+]([O-])c1ccc([C@H](F)Cl)cc1

Energy above the relaxed shape: 0.34 eV

O1: at (-3.24, -0.79, -1.69); force (0.25, 0.07, -0.04)
N2: at (-2.17, -1.36, -1.59); force (-0.46, -1.51, -0.49)
O3: at (-1.93, -2.49, -2.07); force (-0.03, 1.01, 0.33)
C4: at (-1.12, -0.73, -0.83); force (-0.95, 2.88, 1.46)
C5: at (-1.42, 0.54, -0.20); force (2.32, -2.17, -0.93)
C6: at (-0.37, 1.15, 0.50); force (-2.17, 0.06, -0.28)
C7: at (0.83, 0.52, 0.68); force (1.23, -0.41, -0.19)
C8: at (1.94, 1.18, 1.43); force (-0.49, 0.23, 0.56)
F9: at (1.42, 2.15, 2.26); force (0.32, -0.31, -0.24)
Cl10: at (3.12, 1.91, 0.36); force (0.24, 0.32, -0.38)
C11: at (1.06, -0.72, 0.08); force (2.11, 0.44, 1.73)
C12: at (0.09, -1.32, -0.62); force (-0.27, -3.50, -2.36)
H13: at (-2.35, 0.97, -0.37); force (-1.09, 0.63, -0.02)
H14: at (-0.60, 2.09, 0.96); force (0.28, 0.34, 0.19)
H15: at (2.52, 0.49, 2.03); force (-0.15, -0.14, 0.19)
H16: at (2.03, -1.24, 0.27); force (-0.86, 0.55, -0.32)
H17: at (0.27, -2.33, -1.11); force (-0.28, 1.52, 0.78)